Computed acidities of CC(=O)NCOCC(F)(F)F (isolated molecules, 298.15 K, ±0.02 eV)

{"ion_formed": "CC(=O)[N-]COCC(F)(F)F", "atom": "N", "deprotonation_enthalpy_ev": 15.101}
{"ion_formed": "[CH2-]C(=O)NCOCC(F)(F)F", "atom": "C", "deprotonation_enthalpy_ev": 15.780}